A distorted molecule, calculated positions (Å), displacements from the relaxed shape (Å), forces (eV/Å, ±0.009) and work on the way back, half of force times distance (eV). Atoms in the order of the SMILES, hydrogens last

FC(F)(F)C[SiH2]C(F)(F)F:

F1: at (-0.328, 2.777, 0.222); moved by (0.022, 0.078, 0.133); force (1.162, -0.449, -3.305); work (0.225)
C2: at (0.007, 2.016, -1.070); moved by (0.107, 0.104, -0.101); force (-17.966, -3.893, 6.286); work (1.481)
F3: at (1.108, 1.958, -1.272); moved by (-0.082, -0.126, 0.017); force (14.470, 1.871, -3.417); work (0.740)
F4: at (-0.845, 2.367, -2.066); moved by (-0.021, -0.016, -0.078); force (1.488, 1.721, 0.325); work (0.042)
C5: at (-0.502, 0.553, -0.695); moved by (-0.093, 0.079, -0.024); force (2.993, 0.491, 0.822); work (0.130)
Si6: at (0.681, -0.128, 0.747); moved by (0.124, 0.117, -0.021); force (-3.740, 0.487, -0.478); work (0.198)
C7: at (0.002, -1.868, 0.876); moved by (0.032, 0.203, 0.009); force (-2.214, -9.676, -0.102); work (1.018)
F8: at (-1.551, -2.318, 1.128); moved by (-0.191, -0.162, 0.057); force (4.032, 2.436, -1.250); work (0.618)
F9: at (0.375, -2.750, -0.345); moved by (0.149, -0.009, -0.071); force (-1.273, 3.200, 2.253); work (0.189)
F10: at (0.516, -2.787, 1.825); moved by (-0.044, -0.033, -0.035); force (-0.349, 3.063, -1.063); work (0.024)
H11: at (-0.130, -0.039, -1.518); moved by (0.074, 0.067, 0.053); force (-0.067, -0.324, -0.580); work (0.029)
H12: at (-1.551, 0.344, -0.607); moved by (-0.075, -0.053, -0.146); force (-0.371, 0.390, 0.474); work (0.031)
H13: at (0.247, 0.286, 2.072); moved by (0.032, -0.103, 0.025); force (0.504, 0.521, 0.280); work (0.015)
H14: at (2.015, -0.439, 0.431); moved by (0.011, -0.174, -0.092); force (1.329, 0.160, -0.244); work (-0.005)

Sum of the work: 4.736 eV. Energy above the relaxed shape: 4.998 eV